Calculated positions (Å) and forces (eV/Å, ±0.009), distorted molecules. Atoms in the order of the SMILES, hydrogens last

C#CCC(=O)N(C)C[S@@](C)=O:

Energy above the relaxed shape: 1.075 eV

C1: at (-1.124, 1.029, -2.668); force (-2.544, -3.243, -5.519)
C2: at (-0.753, 1.563, -1.707); force (2.243, 1.563, 2.595)
C3: at (-0.145, 2.175, -0.581); force (-0.283, 1.509, 2.217)
C4: at (-0.086, 1.220, 0.616); force (1.213, -2.459, 1.241)
O5: at (-0.737, 1.344, 1.645); force (0.142, 0.503, -1.004)
N6: at (0.805, 0.075, 0.514); force (-2.168, 3.747, -1.065)
C7: at (1.628, -0.089, -0.649); force (1.497, 0.117, 0.029)
C8: at (0.834, -0.844, 1.578); force (1.130, 0.709, 0.878)
S9: at (-0.103, -2.320, 1.261); force (0.634, -0.925, 2.079)
C10: at (-1.585, -1.591, 0.806); force (-3.356, 0.280, 3.690)
O11: at (0.513, -2.858, 0.061); force (0.582, -0.981, -1.759)
H12: at (-1.529, 0.499, -3.554); force (0.597, 0.838, 1.317)
H13: at (-0.881, 2.955, -0.278); force (0.802, -0.260, 0.216)
H14: at (0.855, 2.668, -0.689); force (-0.926, -0.537, -0.444)
H15: at (1.192, -0.755, -1.368); force (0.015, -0.643, -0.203)
H16: at (2.624, -0.441, -0.288); force (-0.685, -0.034, -0.573)
H17: at (1.807, 0.854, -1.184); force (-0.133, -0.158, 0.464)
H18: at (1.910, -1.130, 1.684); force (-0.956, -0.276, 0.317)
H19: at (0.444, -0.353, 2.483); force (0.235, -0.229, -0.220)
H20: at (-2.350, -2.400, 0.680); force (0.864, 0.749, -0.468)
H21: at (-2.020, -0.956, 1.729); force (1.175, -1.293, -1.890)
H22: at (-1.424, -0.936, 0.023); force (-0.078, 1.023, -1.898)

FC(F)(F)c1ccc(-c2ccncn2)cc1:

Energy above the relaxed shape: 4.275 eV

F1: at (-3.705, 1.343, 2.439); force (-1.284, 2.837, 0.618)
C2: at (-3.302, 0.147, 2.308); force (1.283, -2.655, -2.613)
F3: at (-4.280, -0.583, 1.713); force (-0.168, 0.285, 0.011)
F4: at (-3.137, -0.396, 3.489); force (0.504, -0.200, 0.984)
C5: at (-2.041, 0.120, 1.407); force (-2.995, -0.272, 5.492)
C6: at (-0.828, 0.159, 2.031); force (-11.978, 0.742, 11.163)
C7: at (0.118, 0.238, 1.356); force (19.194, 1.336, -9.963)
C8: at (0.178, 0.175, -0.074); force (-3.338, -1.752, -0.396)
C9: at (1.328, 0.058, -0.914); force (4.363, 0.209, -0.595)
C10: at (1.515, -0.512, -2.178); force (0.551, 0.380, 0.758)
C11: at (2.808, -0.509, -2.827); force (-5.653, -1.059, -0.118)
N12: at (3.816, 0.000, -2.304); force (4.544, 4.272, 3.205)
C13: at (3.695, 0.735, -1.056); force (-4.535, -4.498, -1.208)
N14: at (2.464, 0.567, -0.339); force (3.809, 2.394, -0.922)
C15: at (-1.069, -0.053, -0.667); force (3.384, 0.828, -2.902)
C16: at (-2.147, 0.041, 0.126); force (-2.357, -1.154, -3.479)
H17: at (-0.774, 0.412, 3.115); force (-0.183, -0.865, -0.773)
H18: at (1.229, 0.348, 1.718); force (-2.272, -0.093, -0.075)
H19: at (0.733, -1.054, -2.614); force (-1.048, -0.498, -0.872)
H20: at (2.748, -0.899, -3.846); force (0.881, -0.234, 0.260)
H21: at (4.614, 1.185, -0.644); force (-0.999, -0.299, -0.074)
H22: at (-1.125, -0.173, -1.800); force (-0.198, 0.140, 1.781)
H23: at (-3.058, -0.163, -0.347); force (-1.506, 0.157, -0.279)

O=C(/C=C(\O)c1cccs1)COc1ccccc1:

Energy above the relaxed shape: 8.326 eV

O1: at (-0.666, -1.714, 2.709); force (-1.685, 2.207, -2.523)
C2: at (-0.571, -1.510, 1.394); force (9.068, -11.596, 11.943)
C3: at (-1.057, -0.680, 0.670); force (0.119, 2.633, -13.177)
C4: at (-1.878, 0.210, 0.997); force (-4.730, 5.407, -0.511)
O5: at (-2.334, 0.450, 2.132); force (1.223, -3.118, 7.486)
C6: at (-2.522, 1.134, 0.187); force (-4.049, 5.390, -5.302)
C7: at (-3.618, 2.180, 0.492); force (3.998, -2.345, -2.281)
C8: at (-3.955, 2.970, -0.737); force (4.100, -6.062, 4.480)
C9: at (-3.336, 2.518, -1.822); force (0.947, -1.023, 1.039)
S10: at (-2.226, 1.274, -1.622); force (0.242, -0.811, 1.949)
C11: at (0.543, -2.557, 1.003); force (-5.393, -2.951, -4.246)
O12: at (0.958, -2.578, -0.446); force (1.997, 3.893, 3.172)
C13: at (1.918, -1.382, -0.465); force (-0.735, -4.221, -3.210)
C14: at (2.377, -0.651, 0.539); force (1.102, 3.342, 1.971)
C15: at (3.276, 0.478, 0.247); force (1.693, -1.724, -2.743)
C16: at (3.946, 0.597, -1.005); force (-11.888, -9.760, 2.466)
C17: at (3.250, -0.322, -2.119); force (7.331, 6.613, 1.469)
C18: at (2.525, -1.299, -1.810); force (-5.995, -3.654, 3.205)
H19: at (-0.798, -0.827, -0.471); force (-0.471, 0.593, 2.267)
H20: at (-1.813, -0.325, 2.772); force (-1.244, 1.667, -1.241)
H21: at (-3.799, 2.238, 1.561); force (-0.709, 0.576, -0.411)
H22: at (-4.643, 3.623, -0.726); force (-4.780, 4.843, 0.005)
H23: at (-3.523, 2.900, -2.738); force (-0.265, 0.952, -2.830)
H24: at (1.337, -2.676, 1.625); force (2.187, 0.520, 1.810)
H25: at (-0.048, -3.579, 1.109); force (1.105, 1.910, -0.252)
H26: at (2.188, -0.589, 1.623); force (-0.761, -0.926, -0.824)
H27: at (3.614, 1.033, 1.088); force (0.137, 0.516, 0.526)
H28: at (4.554, 1.234, -1.203); force (7.229, 7.526, -2.518)
H29: at (3.746, -0.194, -3.043); force (-0.074, -0.030, -1.177)
H30: at (2.008, -1.940, -2.495); force (0.302, -0.370, -0.541)

CC(=O)N/C=C\C=C/CC(=O)O:

Energy above the relaxed shape: 2.113 eV

C1: at (0.256, -4.603, 0.428); force (-5.806, -3.653, 2.326)
C2: at (1.060, -3.582, 0.006); force (5.756, 4.657, -3.917)
O3: at (2.190, -3.708, -0.575); force (-3.265, -0.020, 2.068)
N4: at (0.510, -2.273, 0.101); force (1.116, -4.286, 0.318)
C5: at (1.116, -1.216, -0.356); force (3.518, 5.406, -2.045)
C6: at (0.697, 0.122, -0.267); force (2.100, -1.514, -0.231)
C7: at (-0.476, 0.542, 0.432); force (1.116, 1.833, -2.496)
C8: at (-0.964, 1.797, 0.321); force (-3.608, -0.468, 3.651)
C9: at (-0.337, 2.989, -0.227); force (4.031, -1.138, 2.863)
C10: at (-1.064, 4.202, -0.204); force (0.850, 2.252, -1.545)
O11: at (-2.107, 4.376, 0.290); force (-3.201, 0.299, 1.729)
O12: at (-0.443, 5.237, -0.845); force (-0.784, 0.965, 0.378)
H13: at (-0.437, -4.313, 1.319); force (1.278, -0.294, -1.340)
H14: at (-0.520, -4.898, -0.360); force (1.133, 0.515, 0.690)
H15: at (0.725, -5.527, 0.709); force (0.595, -0.089, -0.034)
H16: at (-0.389, -2.224, 0.421); force (-2.487, 0.248, 1.046)
H17: at (2.159, -1.365, -0.828); force (-2.041, -0.190, 0.818)
H18: at (1.419, 0.889, -0.661); force (-0.899, -1.003, 0.335)
H19: at (-1.042, -0.244, 0.771); force (-1.594, -1.243, 1.358)
H20: at (-1.946, 1.996, 0.970); force (2.083, -0.314, -1.706)
H21: at (0.046, 2.771, -1.148); force (0.964, -0.218, -2.784)
H22: at (0.681, 3.226, 0.376); force (-2.031, -0.417, -1.073)
H23: at (-1.069, 6.008, -0.677); force (1.171, -1.327, -0.413)

C[Si](C)(C)C[C@@H](F)CCl:

Energy above the relaxed shape: 1.089 eV

C1: at (-2.095, -0.307, 0.622); force (2.690, -1.442, -1.040)
Si2: at (-0.212, -0.219, 0.985); force (-1.750, -1.153, -0.058)
C3: at (0.168, 1.270, 1.907); force (-0.174, 2.498, 2.338)
C4: at (0.306, -1.694, 1.969); force (-2.220, 0.832, 1.370)
C5: at (0.707, -0.302, -0.612); force (2.240, -1.066, -0.233)
C6: at (0.153, 0.508, -1.676); force (-1.055, 2.409, -2.721)
F7: at (-0.011, 1.900, -1.259); force (0.150, -1.313, -0.111)
C8: at (0.994, 0.681, -2.962); force (-0.505, 0.237, -1.319)
Cl9: at (1.196, -0.992, -3.833); force (-0.273, 1.683, 0.837)
H10: at (-2.304, -1.232, 0.082); force (0.027, 0.042, -0.187)
H11: at (-2.369, 0.509, 0.025); force (-0.685, 1.239, -0.721)
H12: at (-2.624, -0.378, 1.502); force (-1.292, 0.221, 2.000)
H13: at (-0.345, 1.272, 2.965); force (0.735, -0.078, -1.996)
H14: at (1.249, 1.373, 2.151); force (-0.577, -0.048, -0.329)
H15: at (-0.160, 2.217, 1.378); force (0.399, -1.057, 0.606)
H16: at (-0.265, -1.760, 2.941); force (0.801, 0.310, -0.759)
H17: at (0.029, -2.571, 1.468); force (-0.142, -1.406, -0.927)
H18: at (1.335, -1.665, 2.129); force (1.750, -0.161, 0.507)
H19: at (1.790, 0.073, -0.430); force (-1.442, -0.940, -0.284)
H20: at (0.704, -1.361, -1.057); force (0.325, 1.290, 0.925)
H21: at (-0.832, 0.200, -2.042); force (-0.068, -0.086, 0.574)
H22: at (0.545, 1.460, -3.744); force (0.825, -1.978, 1.837)
H23: at (1.985, 0.995, -2.656); force (0.242, -0.035, -0.309)

CN(C)COCOCC(F)F:

Energy above the relaxed shape: 7.211 eV

C1: at (0.289, -1.686, 2.341); force (4.549, 6.093, 1.856)
N2: at (0.466, -0.150, 1.737); force (0.279, -5.057, 0.378)
C3: at (0.107, 0.623, 2.734); force (-6.838, 7.544, 1.335)
C4: at (-0.403, -0.062, 0.630); force (-2.834, -4.705, 3.895)
O5: at (0.198, -0.803, -0.260); force (0.430, -2.857, -4.914)
C6: at (1.330, -0.337, -0.878); force (0.284, 2.977, 0.364)
O7: at (1.060, 1.000, -1.619); force (0.012, -4.058, 0.108)
C8: at (0.314, 0.703, -2.883); force (8.795, 3.658, 1.263)
C9: at (-1.017, 0.573, -2.681); force (-8.595, -2.970, 0.823)
F10: at (-1.395, 0.504, -4.038); force (-1.362, 0.558, 1.520)
F11: at (-1.883, 1.757, -1.869); force (2.919, -3.301, -2.634)
H12: at (-0.667, -1.636, 2.668); force (-2.937, -0.476, 1.089)
H13: at (1.074, -1.530, 3.184); force (-1.477, -1.316, -1.333)
H14: at (0.529, -2.302, 1.586); force (0.781, -2.416, -2.182)
H15: at (0.375, 0.678, 3.697); force (3.374, -0.518, 2.976)
H16: at (-0.040, 1.777, 2.377); force (0.707, -2.491, 0.767)
H17: at (-1.089, 0.558, 3.308); force (1.484, -0.618, -2.264)
H18: at (-1.548, -0.756, 0.861); force (2.830, 2.291, -0.457)
H19: at (-0.637, 0.870, 0.387); force (-0.948, 4.072, -1.216)
H20: at (2.079, -0.065, -0.088); force (-0.423, -0.145, -1.034)
H21: at (1.632, -1.129, -1.556); force (0.225, 0.288, -0.197)
H22: at (0.637, 1.673, -3.372); force (-1.186, -1.085, -0.167)
H23: at (0.802, -0.112, -3.518); force (-1.017, 0.719, 1.194)
H24: at (-1.408, -0.533, -2.157); force (0.947, 3.813, -1.170)

COCC/C(O)=C/O:

Energy above the relaxed shape: 0.277 eV

C1: at (0.961, 1.647, -1.995); force (-0.071, 2.076, -0.163)
O2: at (0.128, 1.233, -0.944); force (-0.168, -0.206, -0.316)
C3: at (-0.364, -0.077, -1.173); force (1.618, -1.358, 0.168)
C4: at (-1.145, -0.530, 0.020); force (-0.455, 1.737, 1.443)
C5: at (-0.337, -0.553, 1.305); force (-0.719, -0.612, -0.982)
O6: at (0.240, 0.627, 1.682); force (-0.039, -1.217, 2.033)
C7: at (-0.219, -1.653, 2.065); force (0.802, 0.273, 0.367)
O8: at (0.573, -1.626, 3.214); force (-0.792, -0.679, -0.611)
H9: at (1.841, 1.064, -2.097); force (0.811, -0.877, 0.096)
H10: at (1.296, 2.701, -1.819); force (-0.435, -0.899, 0.139)
H11: at (0.449, 1.659, -2.954); force (-0.300, -0.176, -0.101)
H12: at (0.501, -0.800, -1.343); force (-0.695, 0.878, 0.258)
H13: at (-0.968, -0.165, -2.055); force (-0.441, 0.468, -0.669)
H14: at (-1.568, -1.487, -0.146); force (-0.333, -0.974, -0.251)
H15: at (-2.000, 0.188, 0.166); force (0.655, -0.586, -0.151)
H16: at (0.340, 1.167, 0.930); force (0.160, 1.006, -1.574)
H17: at (-0.652, -2.633, 1.797); force (0.351, 0.871, 0.383)
H18: at (0.914, -0.735, 3.294); force (0.051, 0.277, -0.063)

O=C(OCO)OCc1cccs1:

Energy above the relaxed shape: 3.415 eV

O1: at (-0.332, 0.831, -1.504); force (-4.409, 0.504, -1.076)
C2: at (0.776, 0.673, -1.253); force (6.454, -0.449, 3.100)
O3: at (1.789, 0.319, -2.069); force (-1.667, -0.392, 1.197)
C4: at (1.225, -0.030, -3.429); force (8.080, 5.787, 0.002)
O5: at (0.826, 1.130, -3.979); force (-3.715, 1.539, -0.145)
O6: at (1.312, 0.879, 0.141); force (0.969, -1.297, -6.047)
C7: at (0.346, 1.206, 0.973); force (-4.851, 2.098, 3.761)
C8: at (-0.550, 0.069, 1.555); force (6.945, 2.213, 3.752)
C9: at (-0.122, -0.454, 2.819); force (-7.642, -3.622, -4.491)
C10: at (-1.142, -1.526, 3.174); force (1.768, 0.876, -1.452)
C11: at (-2.003, -1.752, 2.050); force (2.000, 0.812, 2.666)
S12: at (-1.733, -0.612, 0.762); force (-3.159, -2.895, -0.770)
H13: at (0.523, -0.655, -3.320); force (-4.807, -5.247, 0.753)
H14: at (2.239, -0.257, -3.899); force (-1.917, -0.597, 0.222)
H15: at (-0.137, 1.348, -3.626); force (3.021, -0.698, -1.054)
H16: at (0.821, 1.817, 1.770); force (-0.245, -0.950, 0.020)
H17: at (-0.513, 1.904, 0.709); force (1.478, -0.113, -1.192)
H18: at (0.482, 0.054, 3.392); force (3.370, 2.147, 3.010)
H19: at (-1.016, -2.130, 4.135); force (-0.717, 0.767, -1.696)
H20: at (-2.678, -2.559, 2.075); force (-0.956, -0.481, -0.560)